Reaction enthalpies from bond strengths, calculated (isolated molecules, 298.15 K, bond dissociation enthalpies in kcal/mol, ±0.6 kcal/mol)

COC(=O)N1CCCO1 + hydrogen, [H][H] -> O=CN1CCCO1 + methanol, CO; broken C-O in COC(=O)N1CCCO1 98.2, H-H in hydrogen, [H][H] 104.1; formed C-H in O=CN1CCCO1 95.5, O-H in methanol, CO 104.7; ΔH 202.3 - 200.2 = 2.1 kcal/mol

CC(C)(C)C1C(=O)NC(=O)C1c1ccccc1 + hydrogen chloride, Cl -> chloromethane, CCl + CC(C)C1C(=O)NC(=O)C1c1ccccc1; broken C-C in CC(C)(C)C1C(=O)NC(=O)C1c1ccccc1 86.6, Cl-H in hydrogen chloride, Cl 103.0; formed C-Cl in chloromethane, CCl 83.6, C-H in CC(C)C1C(=O)NC(=O)C1c1ccccc1 97.1; ΔH 189.6 - 180.7 = 8.9 kcal/mol